Computed conformers (gas phase, atoms numbered as in the SMILES, hydrogens last, ±0.004 eV)

**OCC[C@@H]1CCC[C@@]23CCCC[C@@H]2CCNC[C@H]13**

conformer  shape                                                    energy above the lowest (eV)
1          H19-O1-C2-C3 60°; O1-C2-C3-C4 173°; C2-C3-C4-C5 -85°     0.000
2          H19-O1-C2-C3 -179°; O1-C2-C3-C4 62°; C2-C3-C4-C5 -168°   0.006
3          H19-O1-C2-C3 -56°; O1-C2-C3-C4 -177°; C2-C3-C4-C5 -168°  0.009
4          H19-O1-C2-C3 59°; O1-C2-C3-C4 176°; C2-C3-C4-C5 -168°    0.019
5          H19-O1-C2-C3 -67°; O1-C2-C3-C4 65°; C2-C3-C4-C5 -169°    0.020

**OCC[C@@H]1CCC[C@@]23CCCC[C@H]2CCNC[C@@H]13**

conformer  shape                                                                                                                                                                                                 energy above the lowest (eV)
1          H19-O1-C2-C3 179°; O1-C2-C3-C4 -65°; C2-C3-C4-C5 -82°; C3 on C4 axial; C9 on C8 axial; C13 on C8 equatorial; C17 on C18 axial; C7 on C8 axial; C18 on C8 equatorial; C14 on C13 equatorial            0.000
2          H19-O1-C2-C3 -179°; O1-C2-C3-C4 175°; C2-C3-C4-C5 -86°; C3 on C4 axial; C9 on C8 axial; C13 on C8 equatorial; C17 on C18 axial; C7 on C8 axial; C18 on C8 equatorial; C14 on C13 equatorial           0.014
3          H19-O1-C2-C3 61°; O1-C2-C3-C4 51°; C2-C3-C4-C5 -179°; C3 on C4 axial; C9 on C8 axial; C13 on C8 equatorial; C17 on C18 axial; C7 on C8 axial; C18 on C8 equatorial; C14 on C13 equatorial             0.076
4          H19-O1-C2-C3 178°; O1-C2-C3-C4 -176°; C2-C3-C4-C5 69°; C3 on C4 equatorial; C9 on C8 equatorial; C13 on C8 axial; C17 on C18 equatorial; C7 on C8 axial; C18 on C8 equatorial; C14 on C13 equatorial  0.083
5          H19-O1-C2-C3 58°; O1-C2-C3-C4 -177°; C2-C3-C4-C5 -62°                                                                                                                                                 0.088

**OCC[C@@H]1CCC[C@@]23CCCC[C@H]2CCNC[C@H]13**

conformer  shape                                                                                                                                                                                           energy above the lowest (eV)
1          H19-O1-C2-C3 58°; O1-C2-C3-C4 172°; C2-C3-C4-C5 -88°; C3 on C4 axial; C9 on C8 axial; C13 on C8 equatorial; C17 on C18 equatorial; C7 on C8 axial; C18 on C8 equatorial; C14 on C13 equatorial  0.000
2          H19-O1-C2-C3 180°; O1-C2-C3-C4 -60°; C2-C3-C4-C5 -59°                                                                                                                                           0.049
3          H19-O1-C2-C3 -60°; O1-C2-C3-C4 -173°; C2-C3-C4-C5 -62°                                                                                                                                          0.064
4          H19-O1-C2-C3 -63°; O1-C2-C3-C4 -57°; C2-C3-C4-C5 -55°                                                                                                                                           0.124
5          H19-O1-C2-C3 62°; O1-C2-C3-C4 57°; C2-C3-C4-C5 -174°                                                                                                                                            0.140

**OCC[C@@H]1CCC[C@]23CCCC[C@@H]2CCNC[C@@H]13**

conformer  shape                                                                                                                                                                                                   energy above the lowest (eV)
1          H19-O1-C2-C3 -177°; O1-C2-C3-C4 -56°; C2-C3-C4-C5 -51°; C3 on C4 equatorial; C9 on C8 axial; C13 on C8 equatorial; C17 on C18 equatorial; C7 on C8 axial; C18 on C8 equatorial; C14 on C13 equatorial   0.000
2          H19-O1-C2-C3 64°; O1-C2-C3-C4 -59°; C2-C3-C4-C5 -52°; C3 on C4 equatorial; C9 on C8 axial; C13 on C8 equatorial; C17 on C18 equatorial; C7 on C8 axial; C18 on C8 equatorial; C14 on C13 equatorial     0.013
3          H19-O1-C2-C3 -175°; O1-C2-C3-C4 -168°; C2-C3-C4-C5 -52°; C3 on C4 equatorial; C9 on C8 axial; C13 on C8 equatorial; C17 on C18 equatorial; C7 on C8 axial; C18 on C8 equatorial; C14 on C13 equatorial  0.014
4          H19-O1-C2-C3 176°; O1-C2-C3-C4 176°; C2-C3-C4-C5 67°; C3 on C4 equatorial; C9 on C8 axial; C13 on C8 equatorial; C17 on C18 equatorial; C7 on C8 axial; C18 on C8 equatorial; C14 on C13 equatorial     0.017
5          H19-O1-C2-C3 56°; O1-C2-C3-C4 -173°; C2-C3-C4-C5 -52°; C3 on C4 equatorial; C9 on C8 axial; C13 on C8 equatorial; C17 on C18 equatorial; C7 on C8 axial; C18 on C8 equatorial; C14 on C13 equatorial    0.046

**OCC[C@@H]1CCC[C@@H]2CCC[C@@H]2CC1**

conformer  shape                                                   energy above the lowest (eV)
1          H15-O1-C2-C3 61°; O1-C2-C3-C4 56°; C2-C3-C4-C5 -177°    0.000
2          H15-O1-C2-C3 176°; O1-C2-C3-C4 172°; C2-C3-C4-C5 -176°  0.019
3          H15-O1-C2-C3 -68°; O1-C2-C3-C4 64°; C2-C3-C4-C5 -81°    0.040
4          H15-O1-C2-C3 58°; O1-C2-C3-C4 -176°; C2-C3-C4-C5 65°    0.043
5          H15-O1-C2-C3 -178°; O1-C2-C3-C4 -57°; C2-C3-C4-C5 -63°  0.089

**OCC[C@@H]1CCC[C@@H]2CCC[C@H]2CC1**

conformer  shape                                                    energy above the lowest (eV)
1          H15-O1-C2-C3 -180°; O1-C2-C3-C4 62°; C2-C3-C4-C5 -164°   0.000
2          H15-O1-C2-C3 63°; O1-C2-C3-C4 62°; C2-C3-C4-C5 -163°     0.021
3          H15-O1-C2-C3 65°; O1-C2-C3-C4 -60°; C2-C3-C4-C5 -56°     0.021
4          H15-O1-C2-C3 178°; O1-C2-C3-C4 -177°; C2-C3-C4-C5 -161°  0.025
5          H15-O1-C2-C3 -180°; O1-C2-C3-C4 -63°; C2-C3-C4-C5 -153°  0.053